One bond to hydrogen stretched or pressed, calculated positions (nm) and forces (kJ/mol/nm, ±9). Atoms in the order of the SMILES, hydrogens last

molecule                      bond    relaxed length (nm)  length (nm)  force on H, away from its neighbour (kJ/mol/nm)  energy above the relaxed shape (kJ/mol)
CC(=O)O[C@H]1N[C@H]1c1ccncc1  N6–H18  0.1012               0.0931       4444                                             16.4
OB(O)CSSCC1CC1                C7–H16  0.1090               0.1002       3588                                             14.5

## CC(=O)O[C@H]1N[C@H]1c1ccncc1

atom x y z Fx Fy Fz
C1 0.0216 0.2162 0.2074 27 13 41
C2 0.0834 0.0840 0.1746 27 -11 -17
O3 0.1966 0.0652 0.1388 -31 6 15
O4 -0.0071 -0.0162 0.1888 25 4 9
C5 0.0405 -0.1417 0.1479 -99 45 -62
N6 -0.0640 -0.2273 0.1002 -583 4205 -1060
C7 0.0361 -0.1766 0.0041 -61 35 24
C8 -0.0105 -0.0777 -0.0960 52 -6 -25
C9 -0.1396 -0.0261 -0.0949 -48 2 30
C10 -0.1742 0.0692 -0.1899 20 24 -37
N11 -0.0907 0.1154 -0.2835 -50 -2 19
C12 0.0329 0.0648 -0.2836 22 1 5
C13 0.0774 -0.0306 -0.1931 -7 -20 21
H14 0.0985 0.2927 0.2076 -5 0 -5
H15 -0.0535 0.2394 0.1322 -19 3 -22
H16 -0.0281 0.2118 0.3040 -2 -12 -10
H17 0.1199 -0.1805 0.2100 10 -20 14
H18 -0.0477 -0.3161 0.1228 703 -4254 1080
H19 0.1132 -0.2446 -0.0299 -9 -14 5
H20 -0.2110 -0.0602 -0.0213 17 3 -14
H21 -0.2742 0.1108 -0.1911 12 -9 3
H22 0.0997 0.1029 -0.3597 7 2 -9
H23 0.1793 -0.0667 -0.1977 -8 5 -4

## OB(O)CSSCC1CC1

atom x y z Fx Fy Fz
O1 -0.3157 0.1313 0.1371 -6 -2 12
B2 -0.2668 0.0043 0.1317 9 -19 -21
O3 -0.2914 -0.0740 0.2392 3 1 3
C4 -0.1912 -0.0501 0.0027 -34 -14 12
S5 -0.0848 -0.1936 0.0351 5 0 -16
S6 0.0549 -0.1197 0.1633 -14 17 42
C7 0.1893 -0.0648 0.0539 -820 2624 2023
C8 0.1606 0.0583 -0.0268 -31 85 69
C9 0.2479 0.0860 -0.1461 22 0 -2
C10 0.1046 0.0450 -0.1656 12 -16 -8
H11 -0.2954 0.1825 0.0589 2 9 -4
H12 -0.2506 -0.1605 0.2292 -3 8 -1
H13 -0.2656 -0.0876 -0.0686 11 8 10
H14 -0.1331 0.0261 -0.0491 12 5 -11
H15 0.2720 -0.0474 0.1232 -27 47 30
H16 0.2145 -0.1415 -0.0055 878 -2761 -2116
H17 0.1285 0.1441 0.0306 3 5 -14
H18 0.2748 0.1885 -0.1663 -4 -3 -5
H19 0.3244 0.0134 -0.1695 -7 2 -4
H20 0.0853 -0.0549 -0.2019 -3 2 -3
H21 0.0354 0.1203 -0.2001 -8 1 2